# Geometry, computed (isolated molecules, Å, at the energy minimum)

41
C14H23N3O
H -2.464 -1.710 0.406
H -1.766 -0.634 1.613
C 2.547 1.541 -0.485
C 0.523 -3.047 1.339
C -3.446 0.318 -1.241
C 3.252 0.925 0.708
C -0.953 0.166 -1.075
H -1.290 -1.940 -1.536
C 1.687 -0.677 1.647
C 0.352 0.268 -0.257
O 3.602 1.905 -1.366
C -2.267 1.733 0.405
C 1.552 0.616 -1.166
H 2.013 2.435 -0.141
H -4.365 0.589 -0.721
H 2.624 -1.623 3.335
H 2.827 0.589 2.676
H -1.653 -0.833 -2.869
N 0.189 -2.092 0.473
H 3.951 1.664 1.095
H 3.833 0.063 0.359
C -2.266 0.356 -0.265
H 3.215 2.249 -2.174
H -0.915 1.063 -1.707
H -2.093 2.527 -0.325
H 1.176 1.129 -2.057
H 2.069 -0.284 -1.508
C 0.735 -0.886 0.636
C -0.981 -1.027 -2.035
H 0.243 1.122 0.419
H 0.065 -4.015 1.189
C -2.502 -0.701 0.812
H -3.235 1.916 0.873
H 0.011 -1.208 -2.450
N 2.336 0.561 1.794
H -3.488 -0.547 1.256
H -1.511 1.814 1.186
H -3.584 -0.675 -1.665
C 1.931 -1.741 2.507
N 1.345 -2.932 2.378
H -3.302 1.023 -2.062
SMILES: C[C@H]([C@@H]1C[C@H](O)CNc2cncnc21)C(C)(C)C

41
C14H23N3O
H 1.930 -2.675 2.007
H -1.050 -2.396 0.383
C 3.549 1.124 0.268
H 1.702 -3.313 -0.494
C -0.101 -1.455 -1.314
H 0.724 -4.064 0.771
H -2.782 0.531 -1.745
C -0.900 0.423 0.255
O -0.776 -3.768 -1.148
C 3.391 -0.797 1.417
C -0.325 -2.645 -0.399
H -1.320 0.921 2.324
C 0.945 -3.121 0.274
H -3.330 2.887 -0.002
C 0.257 -0.119 -0.654
H -0.093 -0.318 2.118
H 0.673 -1.730 -2.036
H 0.380 0.585 -1.474
H -1.685 -0.342 0.256
C -0.612 2.873 -0.416
C 2.131 -1.055 0.878
H -0.314 3.192 0.583
C 1.621 -0.090 -0.005
H -1.510 -3.489 -1.699
N 1.415 -2.185 1.291
H -3.472 1.240 0.615
N 4.109 0.285 1.137
H -1.285 1.144 -2.461
N 2.360 0.986 -0.310
H 0.295 2.642 -0.974
H -2.499 2.437 1.479
C -1.572 1.685 -0.353
H -1.106 3.718 -0.899
C -2.088 1.375 -1.761
C -0.476 0.615 1.710
H -2.624 2.239 -2.157
H 0.304 1.370 1.807
C -2.786 2.081 0.491
H 3.828 -1.505 2.115
H -1.021 -1.291 -1.883
H 4.115 2.007 0.006
SMILES: C[C@H]([C@@H]1C[C@@H](O)CNc2cncnc21)C(C)(C)C

31
C11H16N2OS
H 3.286 1.957 1.151
N 0.262 0.335 -1.670
H -3.474 1.177 1.695
H 1.035 1.915 0.086
H -0.191 -0.329 -3.604
H 0.148 -2.135 1.128
H -4.032 -1.187 1.219
C 3.074 1.285 0.320
H -2.306 -1.034 -3.054
O 1.931 -1.034 -0.972
C -0.648 -1.414 1.263
C 1.584 0.987 0.259
C 1.116 0.352 1.583
H 3.627 0.361 0.476
S 3.715 2.122 -1.154
C -2.685 0.449 1.573
C -2.999 -0.880 1.303
C -1.977 -1.811 1.153
C 1.290 0.002 -0.860
C -0.372 -0.606 -2.565
N -1.804 -0.545 -2.326
H -2.212 -2.847 0.953
H 1.266 1.076 2.386
H -2.030 -0.981 -1.440
H -1.118 1.875 1.904
H 0.099 -1.572 -2.379
H 3.604 1.068 -1.972
C -1.356 0.840 1.689
H -0.263 1.168 -1.467
C -0.322 -0.085 1.534
H 1.753 -0.510 1.787
SMILES: NCNC(=O)[C@H](CS)Cc1ccccc1

28
C11H11N3O3
C -0.819 -2.763 2.140
H 2.217 -1.860 3.359
C 1.186 -0.865 1.746
N 0.485 -3.779 3.957
C 0.841 0.880 -0.819
C 0.614 2.692 -2.695
H 1.518 2.281 -3.150
H 0.896 3.623 -2.200
H 1.910 0.768 -0.770
N -1.306 0.618 -0.529
N -1.206 1.559 -1.483
C -0.403 3.006 -3.784
H 1.950 -0.115 1.603
O 1.516 -3.764 4.613
C 0.103 1.720 -1.678
H -2.211 0.389 -0.163
O -0.426 -4.579 4.105
H -0.711 2.077 -4.273
C 0.331 -2.760 2.913
C 0.039 -0.840 0.947
H 0.056 3.645 -4.535
C 1.341 -1.828 2.731
O -1.524 3.711 -3.291
H -1.932 3.136 -2.634
H -1.575 -3.514 2.310
H -1.832 -1.820 0.518
C -0.101 0.182 -0.087
C -0.956 -1.801 1.151
SMILES: O=[N+]([O-])c1ccc(-c2cc(CCO)n[nH]2)cc1

13
C3H5NO4
H 0.590 -1.984 0.812
C -0.943 -1.054 0.234
H -0.935 2.088 0.186
H 0.983 1.365 -1.265
N -0.695 1.315 -0.417
H -1.556 0.979 -0.837
C 1.333 -0.043 -0.152
O -0.364 -2.158 0.684
H -0.007 0.448 1.394
C -0.097 0.225 0.328
O 1.756 0.786 -1.082
O -2.064 -1.024 -0.193
O 1.999 -0.942 0.306
SMILES: NC(C(=O)O)C(=O)O

21
C7H10N2O2
H 2.174 0.362 -0.897
H -2.669 -0.773 2.870
H -0.512 1.400 3.102
N 1.319 0.057 -1.327
H -2.152 1.659 2.517
H 2.890 -1.452 -3.577
H -1.037 -1.024 3.491
C 2.654 -0.427 -3.298
H 3.458 -0.029 -2.683
O 0.294 -0.799 -3.144
H 2.576 0.158 -4.211
C 1.316 -0.415 -2.607
C -0.891 0.564 1.235
C -1.107 -0.183 -0.787
H -2.170 0.002 4.374
N 0.313 0.609 0.758
C -1.837 -0.293 3.382
C 0.183 0.134 -0.535
H -1.641 -0.571 -1.628
O -1.808 0.097 0.366
C -1.350 0.925 2.599
SMILES: CCc1nc(NC(C)=O)co1